**Vibrations of C#C/C=N/OC(=O)CO, C5H5NO3, computed (isolated molecules, harmonic)**

Harmonic vibrations (cm^-1): 80, 90, 96, 149, 217, 218, 326, 350, 370, 457, 460, 546, 620, 665, 678, 687, 857, 954, 1006, 1036, 1062, 1132, 1227, 1268, 1309, 1359, 1470, 1489, 1634, 1830, 2176, 3053, 3089, 3153, 3460, 3760
Zero-point energy: 253 kJ/mol
Entropy at 298.15 K (vibrations below 60 cm^-1 counted as 60): 399.2 J/(mol K)
Rotational constants (GHz): 4.643, 0.709, 0.618